Bond strengths of CN(C)c1ccc(F)nc1, calculated (gas phase, 298.15 K, ±0.02 eV)

{"bond": "C-N", "radicals_formed": "methyl radical ([CH3]) + C[N]c1ccc(F)nc1", "bond_dissociation_enthalpy_ev": 3.014}
{"bond": "C-H", "radicals_formed": "[CH2]N(C)c1ccc(F)nc1 + hydrogen atom ([H])", "bond_dissociation_enthalpy_ev": 3.936}
{"bond": "C-N", "radicals_formed": "C[N]C + Fc1cc[c]cn1", "bond_dissociation_enthalpy_ev": 4.128}
{"bond": "C-H", "radicals_formed": "CN(C)c1[c]nc(F)cc1 + hydrogen atom ([H])", "bond_dissociation_enthalpy_ev": 4.608}
{"bond": "C-H", "radicals_formed": "CN(C)c1[c]cc(F)nc1 + hydrogen atom ([H])", "bond_dissociation_enthalpy_ev": 4.834}
{"bond": "C-H", "radicals_formed": "CN(C)c1c[c]c(F)nc1 + hydrogen atom ([H])", "bond_dissociation_enthalpy_ev": 4.955}
{"bond": "C-F", "radicals_formed": "CN(C)c1cc[c]nc1 + fluorine atom ([F])", "bond_dissociation_enthalpy_ev": 5.479}